Computed reaction thermochemistry (isolated molecules, 298.15 K, machine-learned potential, ±3 kJ/mol):

| reaction | type | heat of reaction (kJ/mol) |
| --- | --- | --- |
| CC(=O)Oc1cccc(C(N)=O)c1 + ClCl (chlorine) -> CC(=O)Oc1cc(Cl)cc(C(N)=O)c1 + Cl (hydrogen chloride) | chlorination of the aromatic ring | -119.0 |
| CC(=O)Oc1cccc(C(N)=O)c1 + O (water) -> CC(=O)Oc1cccc(C(=O)O)c1 + N (ammonia) | hydrolysis of the C(=O)-N bond | 2.2 |
| CC(=O)Oc1cccc(C2CC2)c1 + [H][H] (hydrogen) -> CC(=O)Oc1cccc(C(C)C)c1 | opening of the three-membered ring with hydrogen | -153.0 |
| CC(=O)Oc1cccc(C2CC2)c1 + ClCl (chlorine) -> CC(=O)Oc1cccc(C2(Cl)CC2)c1 + Cl (hydrogen chloride) | chlorination of a saturated carbon | -118.1 |
| CC(=O)Oc1cccc(Cc2ccccc2)c1 + ClCl (chlorine) -> CC(=O)Oc1cccc(C(Cl)c2ccccc2)c1 + Cl (hydrogen chloride) | chlorination of a saturated carbon | -119.1 |
| CC(=O)Oc1cccc(Cc2ccccc2)c1 + ClCl (chlorine) -> CC(=O)Oc1ccc(Cl)c(Cc2ccccc2)c1 + Cl (hydrogen chloride) | chlorination of the aromatic ring | -123.7 |